## Calculated vibrations (isolated molecules, harmonic)

### CN(C)/C=C/C=C\P(C)C, C8H16NP

Vibrational wavenumbers, cm⁻¹: 25, 52, 73, 108, 181, 182, 199, 212, 217, 224, 232, 243, 282, 345, 359, 425, 485, 545, 608, 689, 721, 734, 750, 829, 852, 883, 889, 924, 953, 967, 1007, 1086, 1104, 1120, 1129, 1172, 1219, 1260, 1311, 1323, 1325, 1349, 1391, 1409, 1449, 1466, 1467, 1473, 1476, 1481, 1492, 1498, 1515, 1528, 1624, 1688, 2981, 2984, 3022, 3024, 3084, 3090, 3101, 3109, 3110, 3127, 3128, 3129, 3130, 3136, 3153, 3197
Zero-point energy: 141.6 kcal/mol
Entropy at 298.15 K (vibrations below 60 cm^-1 counted as 60): 477.2 J/(mol K)
Rotational constants (GHz): 2.711, 0.388, 0.376

### CN(C)/C=C\C=C\P(C)C, C8H16NP

Vibrational wavenumbers, cm⁻¹: 28, 46, 80, 90, 159, 179, 188, 199, 214, 218, 252, 280, 305, 318, 342, 399, 446, 515, 685, 711, 719, 768, 820, 824, 838, 846, 889, 927, 953, 967, 1004, 1042, 1090, 1128, 1140, 1171, 1213, 1285, 1304, 1312, 1325, 1336, 1416, 1450, 1455, 1466, 1467, 1476, 1482, 1485, 1492, 1503, 1520, 1533, 1622, 1682, 2988, 2991, 3022, 3024, 3083, 3090, 3090, 3108, 3109, 3127, 3128, 3132, 3136, 3152, 3171, 3199
Zero-point energy: 141.7 kcal/mol
Entropy at 298.15 K (vibrations below 60 cm^-1 counted as 60): 479.3 J/(mol K)
Rotational constants (GHz): 2.986, 0.366, 0.359

### CC(=O)OC1=C[C@@H]1S, C5H6O2S

Vibrational wavenumbers, cm⁻¹: 53, 67, 99, 123, 163, 196, 329, 371, 398, 523, 593, 615, 709, 724, 788, 862, 918, 976, 1032, 1060, 1070, 1072, 1219, 1268, 1307, 1411, 1480, 1486, 1826, 1875, 2699, 3069, 3108, 3145, 3187, 3317
Zero-point energy: 61.7 kcal/mol
Entropy at 298.15 K (vibrations below 60 cm^-1 counted as 60): 401.8 J/(mol K)
Rotational constants (GHz): 4.542, 0.820, 0.745

### COCCOCOCCO, C6H14O4

Vibrational wavenumbers, cm⁻¹: 37, 86, 94, 118, 149, 162, 221, 239, 266, 285, 348, 380, 477, 490, 563, 620, 636, 841, 861, 866, 895, 1007, 1014, 1052, 1082, 1114, 1132, 1154, 1166, 1175, 1193, 1218, 1243, 1270, 1290, 1304, 1327, 1358, 1399, 1403, 1426, 1438, 1445, 1458, 1483, 1488, 1492, 1500, 1503, 1506, 1517, 1520, 2989, 2999, 3008, 3013, 3021, 3029, 3048, 3072, 3080, 3081, 3117, 3118, 3152, 3675
Zero-point energy: 132.5 kcal/mol
Entropy at 298.15 K (vibrations below 60 cm^-1 counted as 60): 436.7 J/(mol K)
Rotational constants (GHz): 1.542, 1.132, 0.809

### CN(c1cc2c(cn1)OCC2)c1ccn[nH]1, C11H12N4O

Vibrational wavenumbers, cm⁻¹: 37, 61, 95, 130, 144, 180, 192, 209, 276, 304, 333, 365, 403, 435, 440, 552, 594, 607, 623, 654, 680, 687, 722, 749, 759, 798, 831, 860, 871, 884, 921, 933, 940, 970, 1025, 1032, 1071, 1084, 1109, 1121, 1152, 1172, 1184, 1212, 1235, 1258, 1264, 1283, 1288, 1310, 1326, 1363, 1389, 1400, 1432, 1449, 1481, 1487, 1512, 1517, 1524, 1530, 1543, 1617, 1632, 1673, 3014, 3050, 3057, 3108, 3119, 3144, 3154, 3195, 3222, 3250, 3279, 3632
Zero-point energy: 141.7 kcal/mol
Entropy at 298.15 K (vibrations below 60 cm^-1 counted as 60): 472.8 J/(mol K)
Rotational constants (GHz): 1.606, 0.281, 0.242

### C#CCC(=O)C(=O)Cc1ccc(C)cc1, C13H12O2

Vibrational wavenumbers, cm⁻¹: 25, 30, 37, 46, 61, 71, 109, 138, 200, 265, 288, 316, 350, 359, 391, 412, 441, 483, 515, 549, 562, 648, 650, 660, 694, 723, 730, 799, 828, 853, 855, 931, 956, 966, 972, 986, 1010, 1041, 1058, 1064, 1132, 1165, 1205, 1214, 1226, 1244, 1292, 1302, 1318, 1331, 1351, 1418, 1446, 1457, 1470, 1497, 1502, 1554, 1624, 1664, 1765, 1774, 2180, 3039, 3068, 3076, 3105, 3127, 3133, 3141, 3168, 3172, 3184, 3189, 3464
Zero-point energy: 133.1 kcal/mol
Entropy at 298.15 K (vibrations below 60 cm^-1 counted as 60): 519.9 J/(mol K)
Rotational constants (GHz): 0.999, 0.433, 0.395